## Reaction enthalpies from bond strengths (calculated, gas phase, 298.15 K, bond dissociation enthalpies in kJ/mol, ±2 kJ/mol)

O=C1OC(Br)CC1O + CCl → C + O=C1OC(Br)C(Cl)C1O
Broken: H-C in O=C1OC(Br)CC1O 418, C-Cl in CCl 350
Formed: H-C in C 438, C-Cl in O=C1OC(Br)C(Cl)C1O 332
ΔH = 768 - 770 = -2 kJ/mol

C=CC(N)OCC=COC + Cl → C=CC(N)OCC=CCl + CO
Broken: C-O in C=CC(N)OCC=COC 423, Cl-H in Cl 431
Formed: C-Cl in C=CC(N)OCC=CCl 400, O-H in CO 438
ΔH = 854 - 838 = 16 kJ/mol

CN(C)c1cccc(OCCN)c1 + ClCl → NCCl + CN(C)c1cccc(OCCl)c1
Broken: C-C in CN(C)c1cccc(OCCN)c1 341, Cl-Cl in ClCl 242
Formed: C-Cl in NCCl 343, C-Cl in CN(C)c1cccc(OCCl)c1 346
ΔH = 583 - 689 = -106 kJ/mol

COC(=O)C=Cc1cccc(CC#N)c1 + CCl → C + COC(=O)C=Cc1ccc(Cl)c(CC#N)c1
Broken: H-C in COC(=O)C=Cc1cccc(CC#N)c1 473, C-Cl in CCl 350
Formed: H-C in C 438, C-Cl in COC(=O)C=Cc1ccc(Cl)c(CC#N)c1 407
ΔH = 823 - 845 = -22 kJ/mol